# Computed deprotonation enthalpies of CN(C)c1cccc(C(=O)OCC(=O)O)c1 (gas phase, 298.15 K, from a machine-learned potential, ±0.03 eV)

ion formed	atom	deprotonation enthalpy (eV)
CN(C)c1cccc(C(=O)OCC(=O)[O-])c1	O	14.596
CN(C)c1cccc(C(=O)O[CH-]C(=O)O)c1	C	15.618